# Electron affinities of radicals, calculated (isolated molecules, 298.15 K, ±0.4 kcal/mol)

radical,anion,electron affinity (kcal/mol)
CP(C)(=O)CC[NH],CP(C)(=O)CC[NH-],32.3
CP(C)(=O)CC[O],CP(C)(=O)CC[O-],58.5